Conformers, calculated (isolated molecules, atoms numbered as in the SMILES, hydrogens last, machine-learned potential, ±0.4 kJ/mol)

**c1cncc(S[C@H]2C[C@H]3CCC[C@H]3S2)c1**

| conformer | shape | ΔE (kJ/mol) |
| --- | --- | --- |
| 1 | C4-C5-S6-C7 95°; C5-S6-C7-C8 -54° | 0.00 |
| 2 | C4-C5-S6-C7 -89°; C5-S6-C7-C8 179° | 1.62 |
| 3 | C4-C5-S6-C7 -110°; C5-S6-C7-C8 66° | 2.39 |
| 4 | C4-C5-S6-C7 -87°; C5-S6-C7-C8 178° | 2.90 |
| 5 | C4-C5-S6-C7 -86°; C5-S6-C7-C8 -55° | 4.10 |

**c1cncc(S[C@H]2C[C@@H]3CCC[C@H]3S2)c1**

| conformer | shape | ΔE (kJ/mol) |
| --- | --- | --- |
| 1 | C4-C5-S6-C7 94°; C5-S6-C7-C8 -56° | 0.00 |
| 2 | C4-C5-S6-C7 -84°; C5-S6-C7-C8 -54° | 1.98 |
| 3 | C4-C5-S6-C7 -108°; C5-S6-C7-C8 73° | 2.72 |
| 4 | C4-C5-S6-C7 73°; C5-S6-C7-C8 71° | 3.37 |

**c1cncc(SC[C@H]2NC[C@H]2CS[C@H]2CC[C@@H]3CSCC[C@H]32)c1**

| conformer | shape | ΔE (kJ/mol) |
| --- | --- | --- |
| 1 | C4-C5-S6-C7 12°; C5-S6-C7-C8 72°; S6-C7-C8-N9 81°; C10-C11-C12-S13 169°; C11-C12-S13-C14 50°; C16 on C17 equatorial; C14 on C22 equatorial | 0.00 |
| 2 | C4-C5-S6-C7 -152°; C5-S6-C7-C8 69°; S6-C7-C8-N9 66°; C10-C11-C12-S13 177°; C11-C12-S13-C14 -173°; C16 on C17 equatorial; C14 on C22 equatorial | 0.21 |
| 3 | C4-C5-S6-C7 -142°; C5-S6-C7-C8 -108°; S6-C7-C8-N9 68°; C10-C11-C12-S13 -94°; C11-C12-S13-C14 62°; C16 on C17 equatorial; C14 on C22 equatorial | 4.08 |
| 4 | C4-C5-S6-C7 -50°; C5-S6-C7-C8 -50°; S6-C7-C8-N9 -171°; C10-C11-C12-S13 -69°; C11-C12-S13-C14 -176°; C16 on C17 equatorial; C14 on C22 equatorial | 6.53 |
| 5 | C4-C5-S6-C7 173°; C5-S6-C7-C8 -170°; S6-C7-C8-N9 179°; C10-C11-C12-S13 -170°; C11-C12-S13-C14 -149°; C16 on C17 equatorial; C14 on C22 equatorial | 11.57 |